**Calculated vibrations (isolated molecules, harmonic)**

C=C[C@]1(NC(=O)N[C@H]2CCCNC2)C[C@H]2CCC[C@@H]2CS1, C16H27N3OS:

Harmonic vibrations (cm^-1): 20, 31, 46, 59, 66, 75, 91, 118, 133, 165, 205, 211, 214, 252, 257, 277, 289, 314, 332, 344, 358, 387, 404, 429, 443, 484, 492, 500, 516, 532, 576, 608, 616, 658, 678, 727, 755, 775, 779, 792, 799, 809, 840, 866, 882, 886, 899, 916, 924, 936, 955, 958, 977, 991, 1020, 1022, 1026, 1046, 1062, 1076, 1079, 1083, 1095, 1104, 1113, 1134, 1145, 1151, 1158, 1162, 1184, 1194, 1213, 1218, 1228, 1245, 1259, 1269, 1282, 1293, 1301, 1309, 1317, 1326, 1327, 1336, 1344, 1346, 1355, 1359, 1367, 1374, 1397, 1402, 1412, 1425, 1438, 1470, 1481, 1488, 1488, 1494, 1496, 1497, 1500, 1502, 1514, 1521, 1541, 1685, 1742, 2941, 2963, 2992, 3008, 3026, 3029, 3036, 3038, 3040, 3042, 3065, 3084, 3086, 3089, 3090, 3091, 3096, 3097, 3098, 3106, 3115, 3146, 3182, 3240, 3543, 3577, 3592
Zero-point energy: 266.6 kcal/mol
Entropy at 298.15 K (vibrations below 60 cm^-1 counted as 60): 617.4 J/(mol K)
Rotational constants (GHz): 0.697, 0.123, 0.118

C=C[C@]1(NC(=O)N[C@@H]2CCCNC2)C[C@H]2CCC[C@H]2CS1, C16H27N3OS:

Harmonic vibrations (cm^-1): 20, 25, 50, 59, 72, 80, 92, 115, 128, 176, 180, 223, 236, 241, 248, 283, 303, 310, 334, 346, 354, 364, 389, 407, 442, 448, 478, 498, 524, 548, 555, 601, 648, 664, 670, 721, 751, 771, 776, 788, 806, 819, 831, 844, 874, 881, 893, 906, 921, 939, 943, 955, 977, 983, 999, 1012, 1016, 1020, 1044, 1055, 1063, 1070, 1077, 1108, 1126, 1140, 1147, 1153, 1169, 1178, 1189, 1203, 1223, 1235, 1239, 1245, 1252, 1267, 1284, 1302, 1306, 1313, 1320, 1323, 1332, 1341, 1345, 1346, 1369, 1376, 1378, 1381, 1389, 1392, 1407, 1412, 1449, 1462, 1475, 1481, 1487, 1490, 1494, 1498, 1503, 1504, 1505, 1520, 1538, 1689, 1760, 2997, 2998, 3002, 3020, 3025, 3042, 3047, 3048, 3054, 3058, 3062, 3071, 3076, 3087, 3090, 3092, 3094, 3100, 3103, 3116, 3116, 3152, 3165, 3245, 3511, 3585, 3591
Zero-point energy: 266.5 kcal/mol
Entropy at 298.15 K (vibrations below 60 cm^-1 counted as 60): 617.9 J/(mol K)
Rotational constants (GHz): 0.455, 0.170, 0.139

C=C[C@]1(NC(=O)N[C@@H]2CCCNC2)C[C@H]2CCC[C@@H]2CS1, C16H27N3OS:

Harmonic vibrations (cm^-1): 20, 37, 39, 61, 72, 83, 88, 106, 126, 159, 204, 212, 243, 251, 259, 265, 303, 307, 323, 342, 360, 382, 397, 419, 446, 482, 489, 499, 515, 556, 595, 604, 624, 654, 668, 700, 746, 761, 772, 777, 784, 799, 842, 860, 875, 879, 896, 898, 917, 940, 942, 968, 974, 984, 1001, 1017, 1024, 1040, 1053, 1059, 1076, 1080, 1093, 1100, 1109, 1132, 1140, 1153, 1159, 1187, 1196, 1201, 1210, 1231, 1236, 1252, 1259, 1282, 1290, 1296, 1309, 1311, 1323, 1328, 1335, 1338, 1347, 1348, 1356, 1359, 1377, 1386, 1396, 1400, 1401, 1414, 1436, 1460, 1472, 1481, 1485, 1492, 1495, 1497, 1500, 1501, 1506, 1521, 1565, 1689, 1752, 2988, 3003, 3006, 3019, 3027, 3032, 3033, 3037, 3037, 3041, 3067, 3067, 3084, 3087, 3090, 3096, 3097, 3099, 3101, 3109, 3117, 3135, 3153, 3245, 3500, 3541, 3634
Zero-point energy: 266.5 kcal/mol
Entropy at 298.15 K (vibrations below 60 cm^-1 counted as 60): 616.0 J/(mol K)
Rotational constants (GHz): 0.402, 0.212, 0.177